Conformers of CO/C(CC(F)F)=N\COc1ccccc1 (calculated, isolated molecules, atoms numbered as in the SMILES, hydrogens last, machine-learned potential, ±0.004 eV)

{"conformer": "1", "shape": "C1-O2-C3-C4 0°; O2-C3-C4-C5 164°; C3-C4-C5-F6 -72°; C3-N8-C9-O10 171°; N8-C9-O10-C11 73°", "delta_e_ev": 0.000}
{"conformer": "2", "shape": "C1-O2-C3-C4 2°; O2-C3-C4-C5 99°; C3-C4-C5-F6 -63°; C3-N8-C9-O10 -174°; N8-C9-O10-C11 -74°", "delta_e_ev": 0.015}
{"conformer": "3", "shape": "C1-O2-C3-C4 5°; O2-C3-C4-C5 -169°; C3-C4-C5-F6 -169°; C3-N8-C9-O10 175°; N8-C9-O10-C11 72°", "delta_e_ev": 0.017}
{"conformer": "4", "shape": "C1-O2-C3-C4 0°; O2-C3-C4-C5 100°; C3-C4-C5-F6 -63°; C3-N8-C9-O10 -178°; N8-C9-O10-C11 -179°", "delta_e_ev": 0.056}